**Deprotonation enthalpy by substituent, calculated (gas phase, 298.15 K, ±0.03 eV)**

{"substituent": "tert-butyl", "molecule": "CC(C)(C)C(NC(=O)c1ccccc1)[N+](=O)[O-]", "product": "CC(C)(C)[C-](NC(=O)c1ccccc1)[N+](=O)[O-]", "deprotonation_enthalpy_ev": 15.084}
{"substituent": "methoxycarbonyl", "molecule": "COC(=O)C(NC(=O)c1ccccc1)[N+](=O)[O-]", "product": "COC(=O)[C-](NC(=O)c1ccccc1)[N+](=O)[O-]", "deprotonation_enthalpy_ev": 14.564}
{"substituent": "bromo", "molecule": "O=C(NC(Br)[N+](=O)[O-])c1ccccc1", "product": "O=C(N[C-](Br)[N+](=O)[O-])c1ccccc1", "deprotonation_enthalpy_ev": 14.718}
{"substituent": "trifluoromethyl", "molecule": "O=C(NC([N+](=O)[O-])C(F)(F)F)c1ccccc1", "product": "O=C(N[C-]([N+](=O)[O-])C(F)(F)F)c1ccccc1", "deprotonation_enthalpy_ev": 14.436}
{"substituent": "hydroxymethyl", "molecule": "O=C(NC(CO)[N+](=O)[O-])c1ccccc1", "product": "O=C(N[C-](CO)[N+](=O)[O-])c1ccccc1", "deprotonation_enthalpy_ev": 14.631}